Enthalpies of isomers (computed, gas phase, 298.15 K):

**C15H29N4OPSi (±1.3 kJ/mol)**

| isomer | enthalpy above the lowest of these (kJ/mol) |
| --- | --- |
| CC(C)C[Si@](CP(C)C)(c1ncncn1)[C@H](/C=C/CO)CN | 0 |
| CC(C)C[Si@](CP(C)C)(c1ncncn1)[C@H](/C=C\CO)CN | 5 |
| CC(C)C[Si@](CP(C)C)(c1ncncn1)[C@@H](/C=C/CO)CN | 9 |
| CC(C)C[Si@](CP(C)C)(c1ncncn1)[C@@H](/C=C\CO)CN | 10 |

**C15H18N4O (±1.3 kJ/mol)**

| isomer | enthalpy above the lowest of these (kJ/mol) |
| --- | --- |
| CN(CCCO)c1cc(/C=C/c2cccnc2)cnn1 | 0 |
| CN(CCCO)c1cc(/C=C\c2cccnc2)cnn1 | 1 |

**C5H9NO3 (±1.7 kJ/mol)**

| isomer | enthalpy above the lowest of these (kJ/mol) |
| --- | --- |
| NC/C=C(\O)CC(=O)O | 0 |
| NC(=O)C/C(O)=C/CO | 11 |
| CC(=O)NC/C(O)=C/O | 13 |
| NCOC(=O)/C=C\CO | 59 |
| COC/C(C)=C/[N+](=O)[O-] | 379 |

**C10H14F3NO5 (±1.2 kJ/mol)**

| isomer | enthalpy above the lowest of these (kJ/mol) |
| --- | --- |
| O=C(N[C@@]1(O)C[C@H](OC(F)(F)F)C1)[C@H]1CCOCO1 | 0 |
| O=C(N[C@@]1(O)C[C@@H](OC(F)(F)F)C1)[C@H]1CCOCO1 | 0 |

**C17H16N2 (±3 kJ/mol)**

| isomer | enthalpy above the lowest of these (kJ/mol) |
| --- | --- |
| c1cncc(CCCc2cc3ccccc3cn2)c1 | 0 |
| c1cncc(CCCc2ccc3cccnc3c2)c1 | 7 |
| C(=C\C1CCC1)/c1cc2c[nH]nc2c2ccccc12 | 146 |
| Cc1cc(C#Cc2ccccn2)cc2c1CNCC2 | 175 |
| C(#C[C@]12CC[C@H]1CNC2)c1nccc2ccccc12 | 247 |

**C10H16N3P (±1 kJ/mol)**

| isomer | enthalpy above the lowest of these (kJ/mol) |
| --- | --- |
| CN(C/C=C/P(C)C)c1ccnnc1 | 0 |
| CN(C/C=C\P(C)C)c1ccnnc1 | 2 |